## Bond lengths and angles of CC(=O)N[C@@]1(C)CCCC[C@@H]2CNCC[C@@H]21 (calculated, isolated molecules, atoms numbered as in the SMILES, hydrogens last)

bond: length (Å)
C1-C2: 1.512
C2=O3: 1.221
C2-N4: 1.357
N4-C5: 1.469
C5-C6: 1.533
C5-C7: 1.538
C7-C8: 1.534
C8-C9: 1.534
C9-C10: 1.527
C10-C11: 1.533
C11-C12: 1.534
C12-N13: 1.457
N13-C14: 1.457
C14-C15: 1.529
C15-C16: 1.533
C16-C5: 1.551
C16-C11: 1.537
C1-H17: 1.088
C1-H18: 1.086
C1-H19: 1.089
N4-H20: 1.003
C6-H21: 1.090
C6-H22: 1.089
C6-H23: 1.087
C7-H24: 1.089
C7-H25: 1.093
C8-H26: 1.094
C8-H27: 1.092
C9-H28: 1.091
C9-H29: 1.093
C10-H30: 1.094
C10-H31: 1.093
C11-H32: 1.096
C12-H33: 1.091
C12-H34: 1.093
N13-H35: 1.013
C14-H36: 1.090
C14-H37: 1.094
C15-H38: 1.091
C15-H39: 1.093
C16-H40: 1.094

angle: value (degrees)
C1-C2-O3: 121.3
C1-C2-N4: 115.0
O3-C2-N4: 123.7
C2-N4-C5: 125.7
N4-C5-C6: 108.7
N4-C5-C7: 107.5
N4-C5-C16: 110.1
C6-C5-C7: 107.6
C6-C5-C16: 109.6
C7-C5-C16: 113.2
C5-C7-C8: 119.2
C7-C8-C9: 118.0
C8-C9-C10: 115.8
C9-C10-C11: 113.4